Computed bond lengths and angles (isolated molecules, atoms numbered as in the SMILES, hydrogens last)

COc1ccc2ccc(C#N)cc2n1

{"bond": "C1-O2", "length_angstrom": 1.428}
{"bond": "O2-C3", "length_angstrom": 1.339}
{"bond": "C3:C4", "length_angstrom": 1.427}
{"bond": "C4:C5", "length_angstrom": 1.358}
{"bond": "C5:C6", "length_angstrom": 1.423}
{"bond": "C6:C7", "length_angstrom": 1.411}
{"bond": "C7:C8", "length_angstrom": 1.371}
{"bond": "C8:C9", "length_angstrom": 1.414}
{"bond": "C9-C10", "length_angstrom": 1.435}
{"bond": "C10#N11", "length_angstrom": 1.158}
{"bond": "C9:C12", "length_angstrom": 1.379}
{"bond": "C12:C13", "length_angstrom": 1.408}
{"bond": "C13:N14", "length_angstrom": 1.370}
{"bond": "N14:C3", "length_angstrom": 1.301}
{"bond": "C13:C6", "length_angstrom": 1.413}

{"angle": "C1-O2-C3", "value_degrees": 116.0}
{"angle": "O2-C3-C4", "value_degrees": 114.8}
{"angle": "O2-C3-N14", "value_degrees": 120.4}
{"angle": "C4-C3-N14", "value_degrees": 124.8}
{"angle": "C3-C4-C5", "value_degrees": 118.1}
{"angle": "C4-C5-C6", "value_degrees": 119.5}
{"angle": "C5-C6-C7", "value_degrees": 122.8}
{"angle": "C5-C6-C13", "value_degrees": 117.4}
{"angle": "C7-C6-C13", "value_degrees": 119.7}
{"angle": "C6-C7-C8", "value_degrees": 120.7}
{"angle": "C7-C8-C9", "value_degrees": 119.4}
{"angle": "C8-C9-C10", "value_degrees": 119.2}
{"angle": "C8-C9-C12", "value_degrees": 121.1}
{"angle": "C10-C9-C12", "value_degrees": 119.7}

COc1ccc2ccc(C#N)nc2c1

{"bond": "C1-O2", "length_angstrom": 1.418}
{"bond": "O2-C3", "length_angstrom": 1.351}
{"bond": "C3:C4", "length_angstrom": 1.421}
{"bond": "C4:C5", "length_angstrom": 1.363}
{"bond": "C5:C6", "length_angstrom": 1.419}
{"bond": "C6:C7", "length_angstrom": 1.407}
{"bond": "C7:C8", "length_angstrom": 1.371}
{"bond": "C8:C9", "length_angstrom": 1.411}
{"bond": "C9-C10", "length_angstrom": 1.445}
{"bond": "C10#N11", "length_angstrom": 1.157}
{"bond": "C9:N12", "length_angstrom": 1.318}
{"bond": "N12:C13", "length_angstrom": 1.358}
{"bond": "C13:C14", "length_angstrom": 1.417}
{"bond": "C14:C3", "length_angstrom": 1.372}
{"bond": "C13:C6", "length_angstrom": 1.418}

{"angle": "C1-O2-C3", "value_degrees": 116.7}
{"angle": "O2-C3-C4", "value_degrees": 114.3}
{"angle": "O2-C3-C14", "value_degrees": 125.0}
{"angle": "C4-C3-C14", "value_degrees": 120.7}
{"angle": "C3-C4-C5", "value_degrees": 120.5}
{"angle": "C4-C5-C6", "value_degrees": 120.5}
{"angle": "C5-C6-C7", "value_degrees": 123.1}
{"angle": "C5-C6-C13", "value_degrees": 118.7}
{"angle": "C7-C6-C13", "value_degrees": 118.2}
{"angle": "C6-C7-C8", "value_degrees": 119.4}
{"angle": "C7-C8-C9", "value_degrees": 117.8}
{"angle": "C8-C9-C10", "value_degrees": 118.5}
{"angle": "C8-C9-N12", "value_degrees": 125.0}
{"angle": "C10-C9-N12", "value_degrees": 116.5}

COc1ccc2ccc(C(=O)O)cc2n1

{"bond": "C1-O2", "length_angstrom": 1.427}
{"bond": "O2-C3", "length_angstrom": 1.342}
{"bond": "C3:C4", "length_angstrom": 1.427}
{"bond": "C4:C5", "length_angstrom": 1.359}
{"bond": "C5:C6", "length_angstrom": 1.422}
{"bond": "C6:C7", "length_angstrom": 1.412}
{"bond": "C7:C8", "length_angstrom": 1.371}
{"bond": "C8:C9", "length_angstrom": 1.411}
{"bond": "C9-C10", "length_angstrom": 1.483}
{"bond": "C10=O11", "length_angstrom": 1.206}
{"bond": "C10-O12", "length_angstrom": 1.348}
{"bond": "C9:C13", "length_angstrom": 1.378}
{"bond": "C13:C14", "length_angstrom": 1.409}
{"bond": "C14:N15", "length_angstrom": 1.371}
{"bond": "N15:C3", "length_angstrom": 1.300}
{"bond": "C14:C6", "length_angstrom": 1.412}

{"angle": "C1-O2-C3", "value_degrees": 115.9}
{"angle": "O2-C3-C4", "value_degrees": 114.8}
{"angle": "O2-C3-N15", "value_degrees": 120.4}
{"angle": "C4-C3-N15", "value_degrees": 124.8}
{"angle": "C3-C4-C5", "value_degrees": 118.1}
{"angle": "C4-C5-C6", "value_degrees": 119.6}
{"angle": "C5-C6-C7", "value_degrees": 122.9}
{"angle": "C5-C6-C14", "value_degrees": 117.4}
{"angle": "C7-C6-C14", "value_degrees": 119.6}
{"angle": "C6-C7-C8", "value_degrees": 120.5}
{"angle": "C7-C8-C9", "value_degrees": 119.7}
{"angle": "C8-C9-C10", "value_degrees": 117.6}
{"angle": "C8-C9-C13", "value_degrees": 120.9}
{"angle": "C10-C9-C13", "value_degrees": 121.5}

COc1ccc2ccc(C(N)=O)nc2c1

{"bond": "C1-O2", "length_angstrom": 1.416}
{"bond": "O2-C3", "length_angstrom": 1.354}
{"bond": "C3:C4", "length_angstrom": 1.420}
{"bond": "C4:C5", "length_angstrom": 1.364}
{"bond": "C5:C6", "length_angstrom": 1.419}
{"bond": "C6:C7", "length_angstrom": 1.409}
{"bond": "C7:C8", "length_angstrom": 1.370}
{"bond": "C8:C9", "length_angstrom": 1.408}
{"bond": "C9-C10", "length_angstrom": 1.507}
{"bond": "C10-N11", "length_angstrom": 1.348}
{"bond": "C10=O12", "length_angstrom": 1.219}
{"bond": "C9:N13", "length_angstrom": 1.318}
{"bond": "N13:C14", "length_angstrom": 1.360}
{"bond": "C14:C15", "length_angstrom": 1.418}
{"bond": "C15:C3", "length_angstrom": 1.372}
{"bond": "C14:C6", "length_angstrom": 1.416}

{"angle": "C1-O2-C3", "value_degrees": 116.6}
{"angle": "O2-C3-C4", "value_degrees": 114.4}
{"angle": "O2-C3-C15", "value_degrees": 125.0}
{"angle": "C4-C3-C15", "value_degrees": 120.7}
{"angle": "C3-C4-C5", "value_degrees": 120.3}
{"angle": "C4-C5-C6", "value_degrees": 120.7}
{"angle": "C5-C6-C7", "value_degrees": 123.2}
{"angle": "C5-C6-C14", "value_degrees": 118.7}
{"angle": "C7-C6-C14", "value_degrees": 118.1}
{"angle": "C6-C7-C8", "value_degrees": 119.4}
{"angle": "C7-C8-C9", "value_degrees": 118.1}
{"angle": "C8-C9-C10", "value_degrees": 118.1}
{"angle": "C8-C9-N13", "value_degrees": 124.4}
{"angle": "C10-C9-N13", "value_degrees": 117.4}

COc1ccc2ccc(C)cc2n1

{"bond": "C1-O2", "length_angstrom": 1.425}
{"bond": "O2-C3", "length_angstrom": 1.345}
{"bond": "C3:C4", "length_angstrom": 1.424}
{"bond": "C4:C5", "length_angstrom": 1.360}
{"bond": "C5:C6", "length_angstrom": 1.420}
{"bond": "C6:C7", "length_angstrom": 1.412}
{"bond": "C7:C8", "length_angstrom": 1.371}
{"bond": "C8:C9", "length_angstrom": 1.415}
{"bond": "C9-C10", "length_angstrom": 1.501}
{"bond": "C9:C11", "length_angstrom": 1.376}
{"bond": "C11:C12", "length_angstrom": 1.411}
{"bond": "C12:N13", "length_angstrom": 1.371}
{"bond": "N13:C3", "length_angstrom": 1.301}
{"bond": "C12:C6", "length_angstrom": 1.412}

{"angle": "C1-O2-C3", "value_degrees": 115.9}
{"angle": "O2-C3-C4", "value_degrees": 114.9}
{"angle": "O2-C3-N13", "value_degrees": 120.2}
{"angle": "C4-C3-N13", "value_degrees": 125.0}
{"angle": "C3-C4-C5", "value_degrees": 117.9}
{"angle": "C4-C5-C6", "value_degrees": 119.6}
{"angle": "C5-C6-C7", "value_degrees": 123.2}
{"angle": "C5-C6-C12", "value_degrees": 117.7}
{"angle": "C7-C6-C12", "value_degrees": 119.1}
{"angle": "C6-C7-C8", "value_degrees": 120.5}
{"angle": "C7-C8-C9", "value_degrees": 120.9}
{"angle": "C8-C9-C10", "value_degrees": 119.6}
{"angle": "C8-C9-C11", "value_degrees": 119.1}
{"angle": "C10-C9-C11", "value_degrees": 121.3}

COc1ccc2ccc(C3CC3)cc2n1

{"bond": "C1-O2", "length_angstrom": 1.425}
{"bond": "O2-C3", "length_angstrom": 1.345}
{"bond": "C3:C4", "length_angstrom": 1.424}
{"bond": "C4:C5", "length_angstrom": 1.360}
{"bond": "C5:C6", "length_angstrom": 1.420}
{"bond": "C6:C7", "length_angstrom": 1.411}
{"bond": "C7:C8", "length_angstrom": 1.372}
{"bond": "C8:C9", "length_angstrom": 1.416}
{"bond": "C9-C10", "length_angstrom": 1.482}
{"bond": "C10-C11", "length_angstrom": 1.509}
{"bond": "C11-C12", "length_angstrom": 1.497}
{"bond": "C9:C13", "length_angstrom": 1.378}
{"bond": "C13:C14", "length_angstrom": 1.410}
{"bond": "C14:N15", "length_angstrom": 1.371}
{"bond": "N15:C3", "length_angstrom": 1.301}
{"bond": "C14:C6", "length_angstrom": 1.412}
{"bond": "C12-C10", "length_angstrom": 1.509}

{"angle": "C1-O2-C3", "value_degrees": 115.9}
{"angle": "O2-C3-C4", "value_degrees": 114.8}
{"angle": "O2-C3-N15", "value_degrees": 120.2}
{"angle": "C4-C3-N15", "value_degrees": 125.0}
{"angle": "C3-C4-C5", "value_degrees": 117.8}
{"angle": "C4-C5-C6", "value_degrees": 119.6}
{"angle": "C5-C6-C7", "value_degrees": 123.3}
{"angle": "C5-C6-C14", "value_degrees": 117.7}
{"angle": "C7-C6-C14", "value_degrees": 119.0}
{"angle": "C6-C7-C8", "value_degrees": 120.7}
{"angle": "C7-C8-C9", "value_degrees": 120.8}
{"angle": "C8-C9-C10", "value_degrees": 121.4}
{"angle": "C8-C9-C13", "value_degrees": 118.9}
{"angle": "C10-C9-C13", "value_degrees": 119.7}